# Computed geometry and vibrations (isolated molecules, Å, at the energy minimum)

## NN(OC(F)(F)F)C(=O)O, C2H3F3N2O3

Frequencies (harmonic, cm-1): 60, 72, 93, 169, 266, 342, 364, 395, 440, 495, 548, 601, 649, 655, 700, 708, 786, 824, 904, 939, 1050, 1181, 1225, 1276, 1283, 1312, 1343, 1407, 1694, 1898, 3465, 3587, 3678
Zero-point energy: 2.133 eV
Entropy at 298.15 K (vibrations below 60 cm^-1 counted as 60): 397.3 J/(mol K)
Rotational constants (GHz): 2.538, 0.936, 0.792

13
NN(OC(F)(F)F)C(=O)O
N 0.730 0.403 -1.333
N 0.287 -0.163 -0.141
O -1.043 0.233 0.165
C -1.022 1.038 1.269
F -0.554 0.427 2.338
F -0.276 2.127 1.065
F -2.267 1.410 1.479
C 0.367 -1.597 -0.097
O -0.346 -2.261 0.583
O 1.381 -2.059 -0.825
H -0.010 0.399 -2.029
H 1.010 1.355 -1.145
H 1.743 -1.313 -1.329

## Clc1ccc([C@H]2C[C@H]2c2ccccc2)cc1, C15H13Cl

Frequencies (harmonic, cm-1): 25, 38, 53, 91, 129, 183, 204, 270, 296, 346, 396, 411, 416, 421, 466, 512, 536, 597, 627, 638, 660, 710, 732, 736, 779, 784, 835, 840, 848, 861, 926, 931, 950, 962, 978, 989, 1006, 1018, 1033, 1044, 1051, 1068, 1094, 1101, 1122, 1128, 1134, 1172, 1188, 1196, 1203, 1226, 1258, 1311, 1316, 1334, 1351, 1398, 1410, 1448, 1480, 1501, 1536, 1538, 1618, 1628, 1648, 1654, 3142, 3144, 3164, 3174, 3176, 3177, 3187, 3194, 3196, 3207, 3211, 3212, 3234
Zero-point energy: 6.373 eV
Entropy at 298.15 K (vibrations below 60 cm^-1 counted as 60): 480.8 J/(mol K)
Rotational constants (GHz): 0.774, 0.302, 0.246

29
Clc1ccc([C@H]2C[C@H]2c2ccccc2)cc1
Cl -3.515 -3.544 0.944
C -2.036 -2.642 1.003
C -1.428 -2.245 -0.179
C -0.242 -1.523 -0.129
C 0.347 -1.187 1.092
C 1.602 -0.404 1.204
C 2.606 -0.319 0.084
C 1.813 0.899 0.443
C 0.763 1.437 -0.466
C 0.970 1.521 -1.841
C -0.012 2.043 -2.677
C -1.215 2.490 -2.143
C -1.431 2.414 -0.771
C -0.448 1.890 0.060
C -0.290 -1.600 2.264
C -1.475 -2.326 2.231
H -1.878 -2.499 -1.128
H 0.213 -1.215 -1.059
H 2.019 -0.407 2.202
H 2.349 -0.824 -0.837
H 3.653 -0.352 0.343
H 2.343 1.655 1.009
H 1.907 1.174 -2.258
H 0.163 2.100 -3.742
H -1.981 2.892 -2.791
H -2.366 2.755 -0.350
H -0.623 1.814 1.126
H 0.150 -1.353 3.221
H -1.957 -2.644 3.143

## FC[C@H]1N[C@H]1C(F)F, C4H6F3N

Frequencies (harmonic, cm-1): 47, 97, 124, 205, 307, 358, 405, 480, 593, 609, 850, 888, 945, 975, 1041, 1060, 1076, 1108, 1138, 1164, 1215, 1254, 1267, 1304, 1344, 1387, 1396, 1465, 1506, 1529, 3070, 3121, 3132, 3159, 3172, 3543
Zero-point energy: 2.872 eV
Entropy at 298.15 K (vibrations below 60 cm^-1 counted as 60): 369.8 J/(mol K)
Rotational constants (GHz): 4.105, 1.119, 0.960

14
FC[C@H]1N[C@H]1C(F)F
F -0.180 -1.846 -2.174
C -0.143 -1.436 -0.850
C 0.580 -0.132 -0.770
N -0.225 1.082 -0.930
C 0.412 0.810 0.359
C -0.536 0.541 1.481
F -0.001 -0.372 2.337
F -0.729 1.681 2.191
H -1.170 -1.342 -0.503
H 0.375 -2.206 -0.280
H 1.562 -0.144 -1.225
H 0.284 1.794 -1.438
H 1.277 1.389 0.656
H -1.506 0.182 1.146

## FC[C@H]1N[C@@H]1C(F)F, C4H6F3N

Frequencies (harmonic, cm-1): 71, 96, 128, 204, 270, 343, 434, 503, 592, 635, 829, 907, 950, 998, 1016, 1091, 1109, 1115, 1147, 1157, 1190, 1246, 1283, 1292, 1331, 1378, 1420, 1429, 1519, 1532, 3064, 3106, 3119, 3147, 3184, 3518
Zero-point energy: 2.874 eV
Entropy at 298.15 K (vibrations below 60 cm^-1 counted as 60): 368.5 J/(mol K)
Rotational constants (GHz): 4.180, 1.079, 1.006

14
FC[C@H]1N[C@@H]1C(F)F
F -1.606 -1.536 0.971
C -1.881 -0.447 0.159
C -0.657 0.409 0.021
N 0.218 0.625 1.172
C 0.679 -0.208 0.052
C 1.789 0.396 -0.736
F 2.988 0.022 -0.221
F 1.752 -0.060 -2.018
H -2.693 0.111 0.624
H -2.204 -0.822 -0.811
H -0.811 1.290 -0.591
H -0.066 0.015 1.931
H 0.745 -1.278 0.196
H 1.747 1.484 -0.750

## CC(=O)Cc1nccc(Br)n1, C7H7BrN2O

Frequencies (harmonic, cm-1): 21, 39, 80, 104, 160, 200, 231, 300, 328, 393, 438, 464, 540, 590, 677, 708, 780, 839, 851, 861, 899, 990, 1004, 1009, 1037, 1118, 1174, 1190, 1193, 1232, 1304, 1353, 1398, 1412, 1450, 1472, 1479, 1487, 1592, 1605, 1783, 3045, 3066, 3114, 3122, 3166, 3185, 3236
Zero-point energy: 3.578 eV
Entropy at 298.15 K (vibrations below 60 cm^-1 counted as 60): 439.2 J/(mol K)
Rotational constants (GHz): 1.588, 0.394, 0.340

18
CC(=O)Cc1nccc(Br)n1
C 2.397 -1.916 -1.214
C 1.422 -0.814 -0.897
O 1.498 0.285 -1.393
C 0.325 -1.173 0.097
C -0.563 -0.004 0.368
N -1.634 0.145 -0.407
C -2.374 1.235 -0.184
C -2.066 2.164 0.795
C -0.932 1.882 1.545
Br -0.419 3.062 2.925
N -0.178 0.821 1.354
H 1.865 -2.783 -1.607
H 3.125 -1.568 -1.940
H 2.904 -2.234 -0.303
H -0.256 -1.997 -0.317
H 0.795 -1.511 1.020
H -3.245 1.364 -0.812
H -2.665 3.043 0.969